## Bond lengths and angles of C#Cc1cccc(P(C)C)c1C(=O)N[C@H]1CCCC[C@@H]1CN (computed, gas phase, atoms numbered as in the SMILES, hydrogens last)

{"bond": "C1#C2", "length_angstrom": 1.207}
{"bond": "C2-C3", "length_angstrom": 1.431}
{"bond": "C3:C4", "length_angstrom": 1.399}
{"bond": "C4:C5", "length_angstrom": 1.385}
{"bond": "C5:C6", "length_angstrom": 1.392}
{"bond": "C6:C7", "length_angstrom": 1.397}
{"bond": "C7-P8", "length_angstrom": 1.841}
{"bond": "P8-C9", "length_angstrom": 1.836}
{"bond": "P8-C10", "length_angstrom": 1.836}
{"bond": "C7:C11", "length_angstrom": 1.404}
{"bond": "C11-C12", "length_angstrom": 1.507}
{"bond": "C12=O13", "length_angstrom": 1.223}
{"bond": "C12-N14", "length_angstrom": 1.350}
{"bond": "N14-C15", "length_angstrom": 1.459}
{"bond": "C15-C16", "length_angstrom": 1.528}
{"bond": "C16-C17", "length_angstrom": 1.526}
{"bond": "C17-C18", "length_angstrom": 1.525}
{"bond": "C18-C19", "length_angstrom": 1.527}
{"bond": "C19-C20", "length_angstrom": 1.530}
{"bond": "C20-C21", "length_angstrom": 1.532}
{"bond": "C21-N22", "length_angstrom": 1.461}
{"bond": "C11:C3", "length_angstrom": 1.402}
{"bond": "C20-C15", "length_angstrom": 1.535}

{"angle": "C1-C2-C3", "value_degrees": 179.3}
{"angle": "C2-C3-C4", "value_degrees": 119.4}
{"angle": "C2-C3-C11", "value_degrees": 120.8}
{"angle": "C4-C3-C11", "value_degrees": 119.8}
{"angle": "C3-C4-C5", "value_degrees": 119.9}
{"angle": "C4-C5-C6", "value_degrees": 120.2}
{"angle": "C5-C6-C7", "value_degrees": 121.2}
{"angle": "C6-C7-P8", "value_degrees": 123.2}
{"angle": "C6-C7-C11", "value_degrees": 118.3}
{"angle": "P8-C7-C11", "value_degrees": 118.4}
{"angle": "C7-P8-C9", "value_degrees": 100.0}
{"angle": "C7-P8-C10", "value_degrees": 101.6}
{"angle": "C9-P8-C10", "value_degrees": 99.2}
{"angle": "C7-C11-C12", "value_degrees": 119.4}